Reaction energies (computed, isolated molecules, 298.15 K, machine-learned potential, ±0.03 eV)

| reaction | reaction enthalpy (eV) | ΔG (eV) |
| --- | --- | --- |
| CC#CC1CCC(c2ccc(C)cc2)CC1 + [H][H] (hydrogen) → CC=CC1CCC(c2ccc(C)cc2)CC1 | -1.615 | -1.208 |
| CC#CC1CCC(c2ccc(C)cc2)CC1 + O[N+](=O)[O-] (nitric acid) → CC#CC1CCC(c2ccc(C)c([N+](=O)[O-])c2)CC1 + O (water) | -1.282 | -1.172 |
| CC#CC1CCCCC1 (propynylcyclohexane) + ClCl (chlorine) → CC#CC1CCC(Cl)CC1 + Cl (hydrogen chloride) | -1.415 | -1.386 |
| CC#CC1CCCCC1 (propynylcyclohexane) + C (methane) → C#CC (propyne) + CC1CCCCC1 (methylcyclohexane) | 0.233 | 0.227 |
| CC(=O)C1CCC(Br)CC1 + CN (methylamine) → CN=C(C)C1CCC(Br)CC1 + O (water) | -0.009 | 0.062 |
| CC(=O)C1CCC(Br)CC1 + N (ammonia) → CC(=O)C1CCC(N)CC1 + Br (hydrogen bromide) | 0.228 | 0.254 |